# Calculated isomers (isolated molecules, 298.15 K)

## C5H11F3NP (±0.5 kcal/mol)

isomer,ΔH relative to the lowest isomer listed (kcal/mol)
CP(C)C[C@H](N)C(F)(F)F,0.0
CP(C)[C@H](N)CC(F)(F)F,2.6

## C9H13PS (±0.5 kcal/mol)

isomer,ΔH relative to the lowest isomer listed (kcal/mol)
C/C(=C\c1cccs1)P(C)C,15.8
Cc1ccc(S)cc1P(C)C,0.0

## C6H8FN (±0.18 kcal/mol)

isomer,ΔH relative to the lowest isomer listed (kcal/mol)
F/C=C/C=N\C1CC1,3.3
F/C=C\C=N\C1CC1,0.0
F/C=C\C=N/C1CC1,3.6
F/C=C/C=N/C1CC1,0.1